# Bonds broken and formed, computed (gas phase, 298.15 K, bond dissociation enthalpies in kJ/mol, machine-learned potential, ±2 kJ/mol)

OCc1cc2cccc(Br)c2[nH]1 + chlorine, ClCl -> Clc1cc2cccc(Br)c2[nH]1 + OCCl: ΔH -79.1 kJ/mol
  broken: C-C in OCc1cc2cccc(Br)c2[nH]1 451.7, Cl-Cl in chlorine, ClCl 242.0
  formed: C-Cl in Clc1cc2cccc(Br)c2[nH]1 424.7, C-Cl in OCCl 348.1

COC(C)(N)O + hydrogen sulfide, S -> CC(N)(O)S + methanol, CO: ΔH 27.5 kJ/mol
  broken: C-O in COC(C)(N)O 378.5, S-H in hydrogen sulfide, S 380.5
  formed: C-S in CC(N)(O)S 293.4, O-H in methanol, CO 438.1